## Bond dissociation enthalpies, calculated (gas phase, 298.15 K, ±0.4 kcal/mol)

### CN(C)C=CN

| bond | radicals formed | bond dissociation enthalpy (kcal/mol) |
| --- | --- | --- |
| C-H | CN(C)C=[C]N + [H] (hydrogen atom) | 107.5 |
| C-H | CN(C)[C]=CN + [H] (hydrogen atom) | 105.0 |
| C-N | [CH]=CN(C)C + [NH2] (amino radical) | 100.0 |
| C-N | C[N]C + [CH]=CN | 93.8 |
| C-H | [CH2]N(C)C=CN + [H] (hydrogen atom) | 92.9 |
| N-H | CN(C)C=C[NH] + [H] (hydrogen atom) | 80.4 |
| C-N | [CH3] (methyl radical) + C[N]C=CN | 57.4 |

### CN(C)C=CP(=O)(O)O

| bond | radicals formed | bond dissociation enthalpy (kcal/mol) |
| --- | --- | --- |
| O-P | CN(C)C=C[P](=O)O + [OH] (hydroxyl radical) | 119.9 |
| C-H | CN(C)C=[C]P(=O)(O)O + [H] (hydrogen atom) | 111.4 |
| C-H | CN(C)[C]=CP(=O)(O)O + [H] (hydrogen atom) | 108.5 |
| C-P | [CH]=CN(C)C + O=[P](O)O | 108.3 |
| O-H | CN(C)C=CP([O])(=O)O + [H] (hydrogen atom) | 105.3 |
| C-N | C[N]C + [CH]=CP(=O)(O)O | 101.1 |
| C-H | [CH2]N(C)C=CP(=O)(O)O + [H] (hydrogen atom) | 91.5 |
| C-N | [CH3] (methyl radical) + C[N]C=CP(=O)(O)O | 70.4 |

### CN(C)C=C[SiH3]

| bond | radicals formed | bond dissociation enthalpy (kcal/mol) |
| --- | --- | --- |
| C-H | CN(C)[C]=C[SiH3] + [H] (hydrogen atom) | 106.0 |
| C-H | CN(C)C=[C][SiH3] + [H] (hydrogen atom) | 105.5 |
| C-Si | [CH]=CN(C)C + [SiH3] | 101.4 |
| C-N | C[N]C + [CH]=C[SiH3] | 96.0 |
| C-H | [CH2]N(C)C=C[SiH3] + [H] (hydrogen atom) | 90.8 |
| Si-H | CN(C)C=C[SiH2] + [H] (hydrogen atom) | 89.6 |
| C-N | [CH3] (methyl radical) + C[N]C=C[SiH3] | 70.0 |

### COC(=O)C=CC=[N+]=[N-]

| bond | radicals formed | bond dissociation enthalpy (kcal/mol) |
| --- | --- | --- |
| C-H | COC(=O)[C]=CC=[N+]=[N-] + [H] (hydrogen atom) | 114.0 |
| C-C | CO[C]=O + [CH]=CC=[N+]=[N-] | 110.3 |
| C-C | [CH]=CC(=O)OC + [CH]=[N+]=[N-] | 107.5 |
| C-O | C[O] (methoxy radical) + [N-]=[N+]=CC=C[C]=O | 100.2 |
| C-H | [CH2]OC(=O)C=CC=[N+]=[N-] + [H] (hydrogen atom) | 99.8 |
| C-H | COC(=O)C=[C]C=[N+]=[N-] + [H] (hydrogen atom) | 97.3 |
| C-H | COC(=O)C=C[C]=[N+]=[N-] + [H] (hydrogen atom) | 97.3 |
| C-O | [CH3] (methyl radical) + [N-]=[N+]=CC=CC([O])=O | 88.1 |